## Conformers, computed (gas phase, atoms numbered as in the SMILES, hydrogens last, ±0.1 kcal/mol)

### O=C1[C@@H](B(O)O)CC[C@@H]1B(O)O

conformer: shape, energy above the lowest (kcal/mol)
1: C2-C3-B4-O5 154°; C3-B4-O5-H14 179°; C3-B4-O6-H15 4°; C8-C9-B10-O11 -151°; C9-B10-O11-H21 4°; hydrogen bond O6-H···O1 1.98 Å; hydrogen bond O11-H···O1 1.98 Å, 0.00
2: C2-C3-B4-O5 -127°; C3-B4-O5-H14 180°; C3-B4-O6-H15 180°; C8-C9-B10-O11 -157°; C9-B10-O11-H21 5°; hydrogen bond O11-H···O1 2.01 Å, 10.53
3: C2-C3-B4-O5 72°; C3-B4-O5-H14 -177°; C3-B4-O6-H15 176°; C8-C9-B10-O11 134°; C9-B10-O11-H21 177°, 14.76

### O=C1[C@@H](B(O)O)CC[C@@H]1C(F)(F)F

1: C2-C3-B4-O5 -27°; C3-B4-O5-H15 4°; C3-B4-O6-H16 179°; C8-C9-C10-F11 174°; hydrogen bond O5-H···O1 1.99 Å, 0.00
2: C2-C3-B4-O5 -37°; C3-B4-O5-H15 5°; C3-B4-O6-H16 178°; C8-C9-C10-F11 -58°; hydrogen bond O5-H···O1 2.05 Å, 0.86
3: C2-C3-B4-O5 153°; C3-B4-O5-H15 -1°; C3-B4-O6-H16 4°; C8-C9-C10-F11 -64°; hydrogen bond O6-H···O1 1.99 Å, 3.24
4: C2-C3-B4-O5 69°; C3-B4-O5-H15 -179°; C3-B4-O6-H16 178°; C8-C9-C10-F11 61°, 7.45

### O=C1[C@@H](B(O)O)CC[C@H]1C(F)(F)F

1: C2-C3-B4-O5 -38°; C3-B4-O5-H15 6°; C3-B4-O6-H16 178°; C8-C9-C10-F11 65°; hydrogen bond O5-H···O1 2.07 Å, 0.00
2: C2-C3-B4-O5 150°; C3-B4-O5-H15 -2°; C3-B4-O6-H16 5°; C8-C9-C10-F11 60°; hydrogen bond O6-H···O1 2.02 Å, 3.43
3: C2-C3-B4-O5 144°; C3-B4-O5-H15 -1°; C3-B4-O6-H16 6°; C8-C9-C10-F11 -175°; hydrogen bond O6-H···O1 2.07 Å, 3.68
4: C2-C3-B4-O5 74°; C3-B4-O5-H15 -177°; C3-B4-O6-H16 177°; C8-C9-C10-F11 180°, 7.45

### O=C1[C@@H](B(O)O)CC[C@H]1[N+](=O)[O-]

1: C2-C3-B4-O5 144°; C3-B4-O5-H14 179°; C3-B4-O6-H15 6°; C8-C9-N10-O11 48°; hydrogen bond O6-H···O1 2.09 Å, 0.00
2: C2-C3-B4-O5 151°; C3-B4-O5-H14 180°; C3-B4-O6-H15 5°; C8-C9-N10-O11 82°; hydrogen bond O6-H···O1 2.05 Å, 0.16
3: C2-C3-B4-O5 -155°; C3-B4-O5-H14 -178°; C3-B4-O6-H15 -3°; C8-C9-N10-O11 -119°; hydrogen bond O6-H···O12 1.93 Å, 1.22
4: C2-C3-B4-O5 -63°; C3-B4-O5-H14 178°; C3-B4-O6-H15 -179°; C8-C9-N10-O11 62°, 6.21